Computed reaction enthalpies from bond strengths (gas phase, 298.15 K, bond dissociation enthalpies in kJ/mol, from a machine-learned potential, ±2 kJ/mol)

C=CC(N)C(=O)NCN(C)C + Br (hydrogen bromide) → C=CC(N)Br + CN(C)CNC=O; broken C-C in C=CC(N)C(=O)NCN(C)C 279.3, Br-H in Br (hydrogen bromide) 364.7; formed C-Br in C=CC(N)Br 224.2, C-H in CN(C)CNC=O 389.3; ΔH 644.0 - 613.5 = 30.5 kJ/mol